## Effects of one substituent, calculated (isolated molecules, 298.15 K, from a machine-learned potential, ±0.5 kcal/mol)

### Bond dissociation enthalpy

substituent	molecule	product	bond dissociation enthalpy (kcal/mol)
2-thienyl	COc1ccc(C(CC=O)Cc2cccs2)cc1	COc1ccc([CH]CC=O)cc1 + [CH2]c1cccs1	63.0
isopropenyl	C=C(C)CC(CC=O)c1ccc(OC)cc1	[CH2]C(=C)C + COc1ccc([CH]CC=O)cc1	63.6
mercapto	COc1ccc(C(CS)CC=O)cc1	COc1ccc([CH]CC=O)cc1 + [CH2]S	71.3
methoxy	COCC(CC=O)c1ccc(OC)cc1	[CH2]OC + COc1ccc([CH]CC=O)cc1	74.3
hydroxy	COc1ccc(C(CO)CC=O)cc1	COc1ccc([CH]CC=O)cc1 + [CH2]O	74.5
cyclobutyl	COc1ccc(C(CC=O)CC2CCC2)cc1	COc1ccc([CH]CC=O)cc1 + [CH2]C1CCC1	76.7
H	COc1ccc(C(C)CC=O)cc1	COc1ccc([CH]CC=O)cc1 + [CH3]	76.9
methoxymethyl	COCCC(CC=O)c1ccc(OC)cc1	[CH2]COC + COc1ccc([CH]CC=O)cc1	78.2

substituent	molecule	product	bond dissociation enthalpy (kcal/mol)
phenyl	COCC(OC(C)=O)c1ccccc1	COC[C](OC(C)=O)c1ccccc1 + [H]	89.9
hydroxy	COCC(O)OC(C)=O	COC[C](O)OC(C)=O + [H]	98.3
H	COCCOC(C)=O	COC[CH]OC(C)=O + [H]	98.5
ethyl	CCC(COC)OC(C)=O	CC[C](COC)OC(C)=O + [H]	99.9
trifluoromethyl	COCC(OC(C)=O)C(F)(F)F	COC[C](OC(C)=O)C(F)(F)F + [H]	101.3
acetoxy	COCC(OC(C)=O)OC(C)=O	COC[C](OC(C)=O)OC(C)=O + [H]	101.7

### Proton affinity

substituent	molecule	product	proton affinity (kcal/mol)
trifluoromethyl	FC1CCN(C(F)(F)F)C1	FC1CC[NH+](C(F)(F)F)C1	202.6
mercapto	FC1CCN(S)C1	FC1CC[NH+](S)C1	212.6
hydroxy	ON1CCC(F)C1	O[NH+]1CCC(F)C1	214.6
amino	NN1CCC(F)C1	N[NH+]1CCC(F)C1	221.6
cyclopropyl	FC1CCN(C2CC2)C1	FC1CC[NH+](C2CC2)C1	227.2
dimethylamino	CN(C)N1CCC(F)C1	CN(C)[NH+]1CCC(F)C1	227.4
benzyl	FC1CCN(Cc2ccccc2)C1	FC1CC[NH+](Cc2ccccc2)C1	231.0
isopropyl	CC(C)N1CCC(F)C1	CC(C)[NH+]1CCC(F)C1	231.3